Reaction energies (computed, isolated molecules, 298.15 K, ±3 kJ/mol)

reaction: type, reaction enthalpy (kJ/mol)
C=CCC(C#N)C[SiH3] + BrBr (bromine) → N#CC(C[SiH3])CC(Br)CBr: addition of bromine to the C=C bond, -115
C=CCC(C#N)C[SiH3] + ClCl (chlorine) → C=CCC(C#N)C([SiH3])Cl + Cl (hydrogen chloride): chlorination of a saturated carbon, -112
C=CCC(C#N)C[SiH3] + Cl (hydrogen chloride) → CC(Cl)CC(C#N)C[SiH3]: addition of hydrogen chloride to the C=C bond, -76
C=CCC(C#N)C[SiH3] + C (methane) → C=CC (propene) + CC(C#N)C[SiH3]: exchange of groups with methane, 11
C=CCS(=O)(=O)O + C (methane) → C=C (ethylene) + CCS(=O)(=O)O: exchange of groups with methane, 18
C=CCS(=O)(=O)O + [H][H] (hydrogen) → CCCS(=O)(=O)O: hydrogenation of the C=C bond, -128
C=CCS(=O)(=O)O + BrBr (bromine) → O=S(=O)(O)CC(Br)CBr: addition of bromine to the C=C bond, -114
C=CCS(=O)(=O)O + O (water) → O=S(=O)(O)CCCO: addition of water to the C=C bond, -59
FC(F)(F)CC=CCc1ccccc1 + Br (hydrogen bromide) → FC(F)(F)CCC(Br)Cc1ccccc1: addition of hydrogen bromide to the C=C bond, -76
FC(F)(F)CC=CCc1ccccc1 + C (methane) → CC(F)(F)F + CC=CCc1ccccc1: exchange of groups with methane, 6
FC(F)(F)CC=CCc1ccccc1 + Br (hydrogen bromide) → FC(F)(F)CC(Br)CCc1ccccc1: addition of hydrogen bromide to the C=C bond, -68
FC(F)(F)CC=CCc1ccccc1 + O (water) → OC(CCC(F)(F)F)Cc1ccccc1: addition of water to the C=C bond, -53
Nc1ccc(-c2ccno2)cc1 + O[N+](=O)[O-] (nitric acid) → Nc1ccc(-c2cc([N+](=O)[O-])no2)cc1 + O (water): nitration of the aromatic ring with nitric acid, -95
Nc1ccc(-c2ccno2)cc1 + O[N+](=O)[O-] (nitric acid) → Nc1ccc(-c2ccno2)cc1[N+](=O)[O-] + O (water): nitration of the aromatic ring with nitric acid, -132
Nc1ccc(-c2ccno2)cc1 + ClCl (chlorine) → Nc1ccc(-c2ccno2)c(Cl)c1 + Cl (hydrogen chloride): chlorination of the aromatic ring, -115
Nc1ccc(-c2ccno2)cc1 + ClCl (chlorine) → Nc1ccc(-c2cc(Cl)no2)cc1 + Cl (hydrogen chloride): chlorination of the aromatic ring, -112
COP(=O)(OC)Oc1cccc(C)c1 + ClCl (chlorine) → COP(=O)(OCCl)Oc1cccc(C)c1 + Cl (hydrogen chloride): chlorination of a saturated carbon, -121
COP(=O)(OC)Oc1cccc(C)c1 + O[N+](=O)[O-] (nitric acid) → COP(=O)(OC)Oc1ccc([N+](=O)[O-])c(C)c1 + O (water): nitration of the aromatic ring with nitric acid, -118
COP(=O)(OC)Oc1cccc(C)c1 + ClCl (chlorine) → COP(=O)(OC)Oc1ccc(Cl)c(C)c1 + Cl (hydrogen chloride): chlorination of the aromatic ring, -122
COP(=O)(OC)Oc1cccc(C)c1 + O (water) → CO (methanol) + COP(=O)(O)Oc1cccc(C)c1: hydrolysis of the phosphate, 12
O=C(C=CCC1CC1)CBr + Cl (hydrogen chloride) → O=C(C=CCC1CC1)CCl + Br (hydrogen bromide): exchange of bromine for chlorine, 11
O=C(C=CCC1CC1)CBr + C=CC=C (1,3-butadiene) → O=C(CBr)C1CC=CCC1CC1CC1: Diels-Alder reaction with 1,3-butadiene, -157
O=C(C=CCC1CC1)CBr + BrBr (bromine) → O=C(CBr)C(Br)C(Br)CC1CC1: addition of bromine to the C=C bond, -105
O=C(C=CCC1CC1)CBr + O (water) → O=C(CBr)CC(O)CC1CC1: addition of water to the C=C bond, -44
ONc1cccnn1 + ClCl (chlorine) → ONc1nnccc1Cl + Cl (hydrogen chloride): chlorination of the aromatic ring, -115
ONc1cccnn1 + O[N+](=O)[O-] (nitric acid) → O=[N+]([O-])c1cnnc(NO)c1 + O (water): nitration of the aromatic ring with nitric acid, -109
ONc1cccnn1 + O[N+](=O)[O-] (nitric acid) → O=[N+]([O-])c1ccnnc1NO + O (water): nitration of the aromatic ring with nitric acid, -107
ONc1cccnn1 + ClCl (chlorine) → ONc1ccc(Cl)nn1 + Cl (hydrogen chloride): chlorination of the aromatic ring, -120
N#Cc1nc(-c2ccccc2)co1 + O (water) → NC(=O)c1nc(-c2ccccc2)co1: addition of water to the C≡N bond, -103
N#Cc1nc(-c2ccccc2)co1 + O[N+](=O)[O-] (nitric acid) → N#Cc1nc(-c2ccc([N+](=O)[O-])cc2)co1 + O (water): nitration of the aromatic ring with nitric acid, -124
N#Cc1nc(-c2ccccc2)co1 + O[N+](=O)[O-] (nitric acid) → N#Cc1nc(-c2ccccc2)c([N+](=O)[O-])o1 + O (water): nitration of the aromatic ring with nitric acid, -75
N#Cc1nc(-c2ccccc2)co1 + ClCl (chlorine) → N#Cc1nc(-c2ccc(Cl)cc2)co1 + Cl (hydrogen chloride): chlorination of the aromatic ring, -122